Calculated conformers (isolated molecules, atoms numbered as in the SMILES, hydrogens last, from a machine-learned potential, ±0.1 kcal/mol)

C[S@@](=O)CC(=O)/N=C\C=O

conformer	shape	energy above the lowest (kcal/mol)
1	C1-S2-C4-C5 -70°; S2-C4-C5-O6 85°; C4-C5-N7-C8 117°; N7-C8-C9-O10 176°	0.00
2	C1-S2-C4-C5 -172°; S2-C4-C5-O6 -88°; C4-C5-N7-C8 -110°; N7-C8-C9-O10 -177°	1.51
3	C1-S2-C4-C5 -89°; S2-C4-C5-O6 -126°; C4-C5-N7-C8 -120°; N7-C8-C9-O10 -178°	1.67
4	C1-S2-C4-C5 179°; S2-C4-C5-O6 -168°; C4-C5-N7-C8 78°; N7-C8-C9-O10 12°	2.65

C[S@@](=O)CC(=O)/N=C/CCl

conformer	shape	energy above the lowest (kcal/mol)
1	C1-S2-C4-C5 -70°; S2-C4-C5-O6 85°; C4-C5-N7-C8 111°; N7-C8-C9-Cl10 -128°	0.00
2	C1-S2-C4-C5 -72°; S2-C4-C5-O6 81°; C4-C5-N7-C8 101°; N7-C8-C9-Cl10 123°	0.28
3	C1-S2-C4-C5 -71°; S2-C4-C5-O6 84°; C4-C5-N7-C8 108°; N7-C8-C9-Cl10 0°	0.75
4	C1-S2-C4-C5 -90°; S2-C4-C5-O6 -114°; C4-C5-N7-C8 -118°; N7-C8-C9-Cl10 -115°	2.22
5	C1-S2-C4-C5 -90°; S2-C4-C5-O6 -121°; C4-C5-N7-C8 -125°; N7-C8-C9-Cl10 128°	2.54

C[S@@](=O)CC(=O)/N=C\F

conformer	shape	energy above the lowest (kcal/mol)
1	C1-S2-C4-C5 -55°; S2-C4-C5-O6 102°; C4-C5-N7-C8 110°	0.00
2	C1-S2-C4-C5 69°; S2-C4-C5-O6 -107°; C4-C5-N7-C8 -102°	1.05
3	C1-S2-C4-C5 178°; S2-C4-C5-O6 -109°; C4-C5-N7-C8 -102°	1.44
4	C1-S2-C4-C5 74°; S2-C4-C5-O6 -85°; C4-C5-N7-C8 103°	1.51
5	C1-S2-C4-C5 -46°; S2-C4-C5-O6 133°; C4-C5-N7-C8 -66°	1.52

C[S@@](=O)CC(=O)/N=C/[N+](=O)[O-]

conformer	shape	energy above the lowest (kcal/mol)
1	C1-S2-C4-C5 -72°; S2-C4-C5-O6 84°; C4-C5-N7-C8 100°; N7-C8-N9-O10 10°	0.00
2	C1-S2-C4-C5 -167°; S2-C4-C5-O6 -81°; C4-C5-N7-C8 -99°; N7-C8-N9-O10 171°	1.84
3	C1-S2-C4-C5 -89°; S2-C4-C5-O6 -126°; C4-C5-N7-C8 -116°; N7-C8-N9-O10 158°	2.00
4	C1-S2-C4-C5 -160°; S2-C4-C5-O6 134°; C4-C5-N7-C8 108°; N7-C8-N9-O10 6°	2.61

C[S@@](=O)CC(=O)/N=C\[N+](=O)[O-]

conformer	shape	energy above the lowest (kcal/mol)
1	C1-S2-C4-C5 -173°; S2-C4-C5-O6 -121°; C4-C5-N7-C8 -97°; N7-C8-N9-O10 4°	0.00
2	C1-S2-C4-C5 -178°; S2-C4-C5-O6 -167°; C4-C5-N7-C8 83°; N7-C8-N9-O10 -2°	0.40
3	C1-S2-C4-C5 -66°; S2-C4-C5-O6 112°; C4-C5-N7-C8 104°; N7-C8-N9-O10 10°	0.40

C[S@@](=O)CC(=O)/N=C/c1ccc(N)cc1

conformer	shape	energy above the lowest (kcal/mol)
1	C1-S2-C4-C5 -72°; S2-C4-C5-O6 82°; C4-C5-N7-C8 113°; N7-C8-C9-C10 177°; C11-C12-N13-H24 -158°	0.00
2	C1-S2-C4-C5 -72°; S2-C4-C5-O6 82°; C4-C5-N7-C8 116°; N7-C8-C9-C10 179°; C11-C12-N13-H24 158°	0.02
3	C1-S2-C4-C5 75°; S2-C4-C5-O6 -88°; C4-C5-N7-C8 148°; N7-C8-C9-C10 179°; C11-C12-N13-H24 23°	0.96
4	C1-S2-C4-C5 72°; S2-C4-C5-O6 -91°; C4-C5-N7-C8 145°; N7-C8-C9-C10 179°; C11-C12-N13-H24 23°	0.96
5	C1-S2-C4-C5 -86°; S2-C4-C5-O6 -116°; C4-C5-N7-C8 -130°; N7-C8-C9-C10 3°; C11-C12-N13-H24 24°	1.39